Calculated conformers of C=C[C@@H](C[C@H](C=C)c1ccc(C#N)cc1)C(=C)C (isolated molecules, atoms numbered as in the SMILES, hydrogens last, ±0.4 kJ/mol)

| conformer | shape | relative energy (kJ/mol) |
| --- | --- | --- |
| 1 | C1-C2-C3-C4 119°; C2-C3-C4-C5 -179°; C3-C4-C5-C6 -176°; C4-C5-C6-C7 115°; C4-C5-C8-C9 57° | 0.00 |
| 2 | C1-C2-C3-C4 121°; C2-C3-C4-C5 -67°; C3-C4-C5-C6 -67°; C4-C5-C6-C7 118°; C4-C5-C8-C9 -126° | 4.16 |
| 3 | C1-C2-C3-C4 -11°; C2-C3-C4-C5 -72°; C3-C4-C5-C6 -69°; C4-C5-C6-C7 115°; C4-C5-C8-C9 52° | 5.35 |
| 4 | C1-C2-C3-C4 -8°; C2-C3-C4-C5 -74°; C3-C4-C5-C6 -75°; C4-C5-C6-C7 113°; C4-C5-C8-C9 47° | 6.99 |